Length of the N:O bond by substituent (calculated, isolated molecules):

substituent	molecule	length of the N:O bond (Å)
acetamido	CC(=O)Nc1cc(N)no1	1.415
dimethylamino	CN(C)c1cc(N)no1	1.419
hydroxy	Nc1cc(O)on1	1.422
benzyl	Nc1cc(Cc2ccccc2)on1	1.406
methylthio	CSc1cc(N)no1	1.411
chloro	Nc1cc(Cl)on1	1.409
phenyl	Nc1cc(-c2ccccc2)on1	1.401
ethynyl	C#Cc1cc(N)no1	1.396
hydroxymethyl	Nc1cc(CO)on1	1.403
cyclopropyl	Nc1cc(C2CC2)on1	1.404
vinyl	C=Cc1cc(N)no1	1.402
cyano	N#Cc1cc(N)no1	1.395
H	Nc1ccon1	1.401
mercapto	Nc1cc(S)on1	1.412
acetyl	CC(=O)c1cc(N)no1	1.395
aminomethyl	NCc1cc(N)no1	1.404
methoxycarbonyl	COC(=O)c1cc(N)no1	1.395
trifluoromethyl	Nc1cc(C(F)(F)F)on1	1.400
fluoro	Nc1cc(F)on1	1.417
methoxy	COc1cc(N)no1	1.417